Isomers of C10H9N7O2S (calculated, isolated molecules, 298.15 K, machine-learned potential, ±0.04 eV)

isomer	enthalpy above the lowest of these (eV)
C[C@H](NC(=O)c1ccc2nsnc2c1)Oc1nnn[nH]1	0.000
CS(=O)(=O)c1cc2[nH]nnc2nc1/C=C/c1nc[nH]n1	0.902